Computed forces (±0.009 eV/Å), one bond to hydrogen stretched or pressed. Atoms in the order of the SMILES, hydrogens last

| molecule | bond | relaxed length (Å) | length (Å) | force on H, away from its neighbour (eV/Å) | energy above the relaxed shape (eV) |
| --- | --- | --- | --- | --- | --- |
| CS(=O)(=O)/C=C/C=C/C=C/C(F)(F)F | C1–H15 | 1.086 | 0.956 | 6.540 | 0.376 |
| CS(=O)(=O)/C=C/Cc1ccncc1 | C1–H16 | 1.087 | 1.305 | -4.069 | 0.541 |